**Calculated conformers (gas phase, atoms numbered as in the SMILES, hydrogens last, ±0.1 kcal/mol)**

**C[C@@H]1CCSCS[C@H]([C@@H](O)[C@@H]2CCSC2)C1**

conformer: shape | relative energy (kcal/mol)
- 1: S7-C8-C9-O10 52°; C8-C9-O10-H29 -38°; C8-C9-C11-C12 -60° | 0.00
- 2: S7-C8-C9-O10 -59°; C8-C9-O10-H29 66°; C8-C9-C11-C12 175° | 0.99
- 3: S7-C8-C9-O10 -64°; C8-C9-O10-H29 -44°; C8-C9-C11-C12 -87° | 3.06
- 4: S7-C8-C9-O10 -61°; C8-C9-O10-H29 68°; C8-C9-C11-C12 175° | 3.25
- 5: S7-C8-C9-O10 55°; C8-C9-O10-H29 -50°; C8-C9-C11-C12 83° | 3.82

**Nc1nnc(SCOc2ccc3c[nH]cc3c2)[nH]1**

- 1: H19-N1-C2-N3 -130°; N4-C5-S6-C7 75°; C5-S6-C7-O8 87°; S6-C7-O8-C9 -66°; C7-O8-C9-C10 122° | 0.00
- 2: H19-N1-C2-N3 -128°; N4-C5-S6-C7 75°; C5-S6-C7-O8 88°; S6-C7-O8-C9 -64°; C7-O8-C9-C10 -61° | 0.16
- 3: H19-N1-C2-N3 -139°; N4-C5-S6-C7 -82°; C5-S6-C7-O8 -91°; S6-C7-O8-C9 65°; C7-O8-C9-C10 -117° | 1.70
- 4: H19-N1-C2-N3 131°; N4-C5-S6-C7 102°; C5-S6-C7-O8 51°; S6-C7-O8-C9 65°; C7-O8-C9-C10 -168° | 3.24
- 5: H19-N1-C2-N3 -131°; N4-C5-S6-C7 134°; C5-S6-C7-O8 71°; S6-C7-O8-C9 -177°; C7-O8-C9-C10 178° | 3.98

**Cc1c[nH]cc1[P@@](C)CC=O**

- 1: C5-C6-P7-C8 1°; C6-P7-C9-C10 -43°; P7-C9-C10-O11 -92° | 0.00
- 2: C5-C6-P7-C8 -105°; C6-P7-C9-C10 77°; P7-C9-C10-O11 -117° | 1.13
- 3: C5-C6-P7-C8 -1°; C6-P7-C9-C10 -179°; P7-C9-C10-O11 101° | 1.47
- 4: C5-C6-P7-C8 123°; C6-P7-C9-C10 176°; P7-C9-C10-O11 103° | 1.58
- 5: C5-C6-P7-C8 -96°; C6-P7-C9-C10 -178°; P7-C9-C10-O11 104° | 1.96